Electron affinities of radicals, calculated (gas phase, 298.15 K, from a machine-learned potential, ±2 kJ/mol):

radical,anion,electron affinity (kJ/mol)
[O]C=C(O)CO,[O-]C=C(O)CO,171.9
[O]C(=CO)CO,[O-]C(=CO)CO,172.3
[O]C(=Cc1ccco1)COc1ccccc1,[O-]C(=Cc1ccco1)COc1ccccc1,203.7
[O]C(=COC(F)(F)F)CC1CCC1,[O-]C(=COC(F)(F)F)CC1CCC1,215.9
[O]C(=Cc1cccs1)CCF,[O-]C(=Cc1cccs1)CCF,221.6
[O]C(=Cc1cccs1)COC(F)(F)F,[O-]C(=Cc1cccs1)COC(F)(F)F,225.2
[O]C(=CCl)COc1ccccc1,[O-]C(=CCl)COc1ccccc1,229.0
[O]C(=CCO)CC1CO1,[O-]C(=CCO)CC1CO1,229.4
[O]C(=CCO)Cc1ccc(Cl)cc1,[O-]C(=CCO)Cc1ccc(Cl)cc1,235.2
[O]C(=Cc1ccc(F)cc1)CCCl,[O-]C(=Cc1ccc(F)cc1)CCCl,236.6
[O]C(=Cc1ccncc1)Cc1cccs1,[O-]C(=Cc1ccncc1)Cc1cccs1,256.0
[O]C(=COC(F)(F)F)COC(F)(F)F,[O-]C(=COC(F)(F)F)COC(F)(F)F,257.5